Calculated positions (Å) and forces (meV/Å, ±9), a distorted molecule. Atoms in the order of the SMILES, hydrogens last

COC(=O)[C@@H]1O[C@H]1CF

Energy above the relaxed shape: 795 meV

atom x y z Fx Fy Fz
C1 0.205 1.434 -2.741 1540 1976 -1215
O2 0.103 0.329 -1.915 -502 37 761
C3 -0.434 0.656 -0.717 2260 -5476 -350
O4 -0.752 1.669 -0.283 -1464 4756 577
C5 -0.381 -0.562 0.150 -335 472 1340
O6 -1.444 -0.580 1.090 309 77 606
C7 -0.126 -0.323 1.606 -915 -5025 -2285
C8 0.491 -1.455 2.388 -1457 -465 -2806
F9 0.113 -1.402 3.648 -576 94 2507
H10 -0.771 1.825 -2.988 -226 367 202
H11 0.651 1.109 -3.682 70 -77 242
H12 0.884 2.248 -2.292 -1192 -1150 -571
H13 -0.114 -1.517 -0.237 127 -465 -549
H14 0.083 0.578 1.942 518 4376 1315
H15 1.526 -1.440 2.299 2090 365 113
H16 0.185 -2.411 1.943 -247 140 113